Calculated electron affinities of radicals (gas phase, 298.15 K, ±2 kJ/mol)

radical	anion	electron affinity (kJ/mol)
[CH2]C(=O)NC1CCN(C(=O)O)C(=O)C1	[CH2-]C(=O)NC1CCN(C(=O)O)C(=O)C1	216.3
CC(=O)[N]C1CCN(C(=O)O)C(=O)C1	CC(=O)[N-]C1CCN(C(=O)O)C(=O)C1	334.1
CC(=O)NC1CCN(C([O])=O)C(=O)C1	CC(=O)NC1CCN(C(=O)[O-])C(=O)C1	387.4
CC(=O)NC1[CH]C(=O)N(C(=O)O)CC1	CC(=O)NC1[CH-]C(=O)N(C(=O)O)CC1	296.7
[C]#Cc1ccc(CN)cc1	[C-]#Cc1ccc(CN)cc1	309.0
C#Cc1ccc(C[NH])cc1	C#Cc1ccc(C[NH-])cc1	116.2